Calculated binding of pairs of molecules (isolated molecules, best geometry found, against the relaxed molecules far apart, ±0.4 kJ/mol)

| pair | binding energy (kJ/mol) | closest contact |
| --- | --- | --- |
| CCC(C)(C)O with C | 6 | H···H 2.25 Å |
| CC#CCS with c1ccccc1 | 18 | H···C 2.72 Å |
| O=CC(F)(F)F with F | 25 | O···H 1.80 Å |
| C[C@@H](O)C1CC1 with O=c1cccc[nH]1 | 49 | H···O 1.86 Å |